# Isomers (computed, gas phase, 298.15 K)

## C8H8OS (±1.9 kJ/mol)

isomer                  ΔH relative to the lowest isomer listed (kJ/mol)
O=CC/C=C/c1cccs1        0.0
C1=C[C@@H](c2cccs2)CO1  15.4

## C14H15NO (±1.1 kJ/mol)

isomer                         ΔH relative to the lowest isomer listed (kJ/mol)
C=C/C=C(/C(=O)C1CCC1)c1ccncc1  0.0
C=C/C=C(\C(=O)C1CCC1)c1ccncc1  6.7

## C6H9NO2 (±0.8 kJ/mol)

isomer                    ΔH relative to the lowest isomer listed (kJ/mol)
C=C[C@@H]1C[N@@]1OC(C)=O  0.0
C=C[C@@H]1C[N@]1OC(C)=O   3.4

## C9H15FO3S (±1 kJ/mol)

isomer                            ΔH relative to the lowest isomer listed (kJ/mol)
COC(=O)[C@@]1(F)CCSCC[C@@H](C)O1  0.0
COC(=O)[C@@]1(F)CCSCC[C@H](C)O1   26.0

## C5H7ClO2 (±0.8 kJ/mol)

isomer           ΔH relative to the lowest isomer listed (kJ/mol)
CC(=O)OC/C=C/Cl  0.0
CC(=O)OC/C=C\Cl  0.1

## C13H19BrO3 (±1.1 kJ/mol)

isomer                                                 ΔH relative to the lowest isomer listed (kJ/mol)
COC(=O)[C@@H]1C[C@@H]2CCCC[C@H]2[C@H](Br)[C@@H]1C=O    0.0
COC(=O)[C@@H]1C[C@@H]2CCCC[C@@H]2[C@H](Br)[C@H]1C=O    3.6
COC(=O)[C@@H]1C[C@@H]2CCCC[C@@H]2[C@@H](Br)[C@H]1C=O   4.7
COC(=O)[C@@H]1C[C@@H]2CCCC[C@@H]2[C@@H](Br)[C@@H]1C=O  8.3

## C12H13NS (±3 kJ/mol)

isomer                            ΔH relative to the lowest isomer listed (kJ/mol)
c1cc2nc3c(cc2s1)CCCCC3            0.0
CSc1ccc2cccc(CN)c2c1              21.8
c1cc2nscc2c2c1CCCCC2              30.3
N#Cc1ccc([C@@H]2CC[C@H](S)C2)cc1  47.7
CSc1ccc(Cc2ccccc2)[nH]1           53.5
CSc1cc2cccc(C3CC3)c2[nH]1         104.8
C=CCCSCc1ccc(C#N)cc1              121.5
C#Cc1nc(C(=C)SC)cc(C)c1C          241.2

## C13H10BrF3 (±1.1 kJ/mol)

isomer                                     ΔH relative to the lowest isomer listed (kJ/mol)
FC(F)(F)c1ccc([C@H]2C=C[C@@H](Br)C=C2)cc1  0.0
FC(F)(F)c1ccc([C@H]2C=C[C@H](Br)C=C2)cc1   2.9